# Geometry (computed, isolated molecules, Å, at the energy minimum)

23
C7H11NO3S
H 0.430 0.137 3.331
H -0.714 -1.207 3.464
S 0.771 1.058 -1.850
H -0.022 1.915 -3.833
H -1.112 0.226 2.507
H -0.883 -1.473 -0.356
C -0.310 -0.455 2.790
C 0.323 -1.094 1.591
H 1.403 0.683 0.996
C -0.142 0.296 -0.447
H -0.095 -3.091 2.133
H 0.849 -2.861 0.558
H -1.029 0.548 -3.261
C -1.018 1.335 0.128
C 0.350 -2.420 1.411
O -0.905 -0.739 -0.987
H 1.667 -0.731 -0.038
O 1.582 0.026 -2.417
N -1.728 2.141 0.558
C 0.926 -0.189 0.549
C -0.519 1.463 -2.978
O 1.366 2.258 -1.345
H -1.190 2.174 -2.505
SMILES: C=C(C)C[C@@](O)(C#N)S(C)(=O)=O

39
C15H17FN4O2
H -1.882 -1.163 -1.920
H -4.411 -1.770 -0.579
H 4.496 -0.751 -0.631
H -2.193 -3.321 2.989
O 1.126 -0.728 1.797
H -2.664 1.386 -0.355
H 0.657 -1.118 2.543
H 2.355 -2.412 -0.626
H -0.195 -0.420 -0.276
C -2.858 -1.125 0.683
C -1.756 -0.159 2.535
C 2.053 -1.545 -0.050
C -2.241 -2.354 2.506
H -2.316 -2.653 -1.397
C -2.102 1.341 0.575
H 5.674 2.229 -2.010
C -0.620 1.613 0.289
C -0.003 0.588 -0.638
H 1.188 2.738 -1.703
H 3.574 3.135 -2.147
H -0.505 2.603 -0.154
H -0.048 1.599 1.217
N -1.706 -1.327 3.172
C 3.762 0.013 -0.846
H -3.807 -0.175 -1.005
O 5.516 1.366 -1.621
C -2.282 0.012 1.257
N -2.832 -2.308 1.321
N 1.463 -1.852 1.041
C 2.411 -0.206 -0.574
C 4.183 1.215 -1.394
C -3.508 -1.168 -0.678
N -2.672 -1.761 -1.716
C 1.910 1.978 -1.438
H -1.330 0.690 3.059
C 3.252 2.203 -1.700
F -0.671 0.686 -1.879
H -2.485 2.135 1.219
C 1.467 0.786 -0.868
SMILES: NCc1ncncc1CC[C@@H](F)c1ccc(O)cc1/C=N\O

17
C7H9N
C -0.249 1.760 0.429
C 0.305 -0.551 0.169
H -2.100 -0.211 -1.344
H 1.675 -1.238 1.677
H -0.737 0.201 -2.371
C 1.189 0.837 1.922
C -1.293 0.509 -1.484
C 1.110 -0.399 1.292
N 0.522 1.915 1.508
H -0.836 -2.217 -0.559
H -1.738 1.481 -1.684
C -0.401 0.571 -0.280
H 0.522 -1.778 -1.578
H 0.807 -2.624 -0.054
H -0.786 2.644 0.102
H 1.814 0.967 2.795
C 0.196 -1.867 -0.541
SMILES: Cc1ccncc1C

23
C11H8N2O2
H -3.512 1.480 1.562
C -2.818 1.488 0.734
C 1.998 -1.581 0.788
C 2.559 -1.919 -0.429
N 2.591 -2.112 2.028
O 3.552 -2.856 1.915
C -1.041 1.481 -1.404
C -0.820 0.628 -0.321
C -2.133 2.337 -1.410
H -3.874 3.012 -0.348
H 0.503 -0.482 1.838
C -1.721 0.636 0.746
N 0.893 -0.569 -1.514
C 0.901 -0.751 0.874
H -1.585 -0.038 1.580
C 0.361 -0.265 -0.322
C 1.957 -1.369 -1.554
C -3.024 2.345 -0.341
H -2.289 3.001 -2.249
H 2.350 -1.588 -2.538
O 2.081 -1.774 3.085
H 3.418 -2.568 -0.490
H -0.347 1.463 -2.231
SMILES: O=[N+]([O-])c1ccnc(-c2ccccc2)c1